Geometry, calculated (gas phase, Å, at the energy minimum):

CN(C)c1ccc(C(F)(F)F)c2c(/C=N/O)cccc12, C14H13F3N2O:

Rotational constants (GHz): 0.545, 0.253, 0.183

33
CN(C)c1ccc(C(F)(F)F)c2c(/C=N/O)cccc12
C 2.5309 -1.1034 3.0355
N 1.4978 -0.2359 2.5027
C 1.8064 1.1609 2.8033
C 1.1425 -0.4656 1.1588
C 1.9334 -1.1846 0.2989
C 1.5239 -1.3877 -1.0273
C 0.3759 -0.8339 -1.5367
C 0.0808 -1.1773 -2.9740
F 0.8348 -2.1945 -3.4075
F -1.1894 -1.5461 -3.1664
F 0.3338 -0.1548 -3.8134
C -0.4810 -0.0444 -0.6904
C -1.6934 0.6201 -1.0863
C -2.1001 0.8372 -2.4852
N -3.3421 0.8229 -2.7797
O -3.5194 1.1556 -4.1288
C -2.5208 1.1753 -0.1294
C -2.2191 1.1143 1.2361
C -1.0227 0.5835 1.6330
C -0.1174 0.0419 0.6905
H 3.5229 -0.8994 2.6105
H 2.2746 -2.1439 2.8512
H 2.5893 -0.9438 4.1106
H 2.7892 1.4426 2.4047
H 1.0597 1.8204 2.3726
H 1.8170 1.3003 3.8834
H 2.8730 -1.6033 0.6235
H 2.1446 -1.9923 -1.6693
H -1.3688 1.0631 -3.2500
H -4.4664 1.0541 -4.2448
H -3.4184 1.6721 -0.4664
H -2.9144 1.5091 1.9627
H -0.7570 0.5375 2.6777

CN(C)c1ccc(C(F)(F)F)c2c(/C=N\O)cccc12, C14H13F3N2O:

Rotational constants (GHz): 0.525, 0.271, 0.193

33
CN(C)c1ccc(C(F)(F)F)c2c(/C=N\O)cccc12
C 0.4331 3.9145 -0.8388
N 0.0290 2.8529 0.0633
C -1.2301 3.1993 0.7198
C 0.0476 1.5528 -0.4812
C 0.0687 1.3196 -1.8329
C 0.0913 0.0037 -2.3207
C 0.0321 -1.0868 -1.4906
C 0.0988 -2.4308 -2.1667
F 0.3860 -2.3204 -3.4696
F -1.0669 -3.0997 -2.1071
F 1.0409 -3.2182 -1.6399
C -0.0114 -0.9059 -0.0638
C -0.0872 -1.9514 0.9171
C -0.4625 -3.3557 0.6289
N 0.1484 -4.4176 0.9904
O 1.3652 -4.1429 1.6283
C 0.0655 -1.6558 2.2561
C 0.2845 -0.3472 2.7044
C 0.2707 0.6807 1.8023
C 0.0850 0.4357 0.4216
H 0.5518 4.8287 -0.2600
H -0.3050 4.1098 -1.6287
H 1.3863 3.6672 -1.2995
H -2.0196 3.3932 -0.0174
H -1.5582 2.3943 1.3695
H -1.0858 4.0974 1.3188
H 0.0667 2.1354 -2.5387
H 0.1460 -0.1484 -3.3867
H -1.3909 -3.5558 0.1141
H 1.7192 -5.0245 1.7632
H 0.0162 -2.4663 2.9681
H 0.4487 -0.1559 3.7549
H 0.4357 1.6981 2.1214